Calculated conformers of C1C[C@@H]2CCO[C@@H]3CCOCC[C@@]23C1 (gas phase, atoms numbered as in the SMILES, hydrogens last, ±0.1 kcal/mol):

conformer: shape | energy above the lowest (kcal/mol)
- 1: C2 on C3 equatorial; C8 on C7 equatorial; C12 on C13 equatorial; C14 on C13 axial | 0.00
- 2: differs in other angles | 1.26
- 3: C2 on C3 equatorial; C8 on C7 equatorial; C12 on C13 equatorial; C14 on C13 axial | 3.31
- 4: differs in other angles | 7.11